Proton affinities (computed, isolated molecules, 298.15 K, from a machine-learned potential, ±0.019 eV)

N#CC1=CC(N)C1

ion formed: atom, proton affinity (eV)
N#CC1=CC([NH3+])C1: N, 8.992
[NH+]#CC1=CC(N)C1: N, 8.322

N#CC1=CC(c2ccncc2)C1

N#CC1=CC(c2cc[nH+]cc2)C1: N, 9.625
[NH+]#CC1=CC(c2ccncc2)C1: N, 8.232

N#CC1=CCC1

[NH+]#CC1=CCC1: N, 8.333

N#CC1C=CC1

[NH+]#CC1C=CC1: N, 8.338

N#CCC1=CC(c2ccc(F)cc2)C1

[NH+]#CCC1=CC(c2ccc(F)cc2)C1: N, 8.229

N#CCC1=CCC1

[NH+]#CCC1=CCC1: N, 8.281